Distorted molecules: calculated positions (Å), displacements from the relaxed shape (Å), forces (eV/Å, ±0.009) and work on the way back, half of force times distance (eV); atoms in the order of the SMILES, hydrogens last

CCCC(=O)O[C@H](C)CC

C1: at (0.97, 3.24, -1.19); moved by (-0.09, 0.09, 0.02); force (3.51, 0.08, -4.57); work (0.20)
C2: at (0.20, 3.17, -0.02); moved by (0.03, -0.02, -0.05); force (-2.49, -4.45, 0.73); work (0.01)
C3: at (0.28, 1.79, 0.85); moved by (0.08, -0.10, 0.04); force (-2.32, 5.16, 0.00); work (0.35)
C4: at (-0.50, 0.82, 0.11); moved by (-0.02, 0.06, 0.03); force (2.51, -1.24, 2.71); work (0.02)
O5: at (-1.21, 1.06, -0.80); moved by (0.04, 0.18, 0.04); force (-1.52, -1.07, -1.53); work (0.16)
O6: at (-0.14, -0.33, 0.78); moved by (-0.01, 0.10, 0.17); force (-2.19, -2.80, -3.30); work (0.41)
C7: at (-0.78, -1.60, 0.05); moved by (-0.01, 0.00, 0.00); force (3.08, 1.16, -0.72); work (0.02)
C8: at (-2.09, -1.73, 0.60); moved by (0.05, 0.04, -0.07); force (-4.90, -1.25, 0.75); work (0.17)
C9: at (0.22, -2.81, 0.23); moved by (0.05, -0.05, -0.08); force (0.99, 4.27, 4.25); work (0.25)
C10: at (1.57, -2.61, -0.45); moved by (0.06, -0.01, -0.08); force (0.44, 0.81, 3.74); work (0.14)
H11: at (0.81, 2.44, -1.93); moved by (0.09, 0.06, -0.03); force (-0.65, 0.21, 0.16); work (0.03)
H12: at (1.99, 3.03, -0.95); moved by (-0.11, 0.09, -0.01); force (1.14, 0.07, 0.24); work (0.06)
H13: at (1.06, 4.21, -1.82); moved by (0.02, 0.11, -0.08); force (-0.76, -1.25, 1.40); work (0.13)
H14: at (0.45, 3.87, 0.59); moved by (-0.05, -0.13, -0.10); force (1.81, 4.53, 3.93); work (0.54)
H15: at (-0.77, 3.40, -0.30); moved by (0.08, -0.01, -0.04); force (-2.16, -0.13, 0.07); work (0.09)
H16: at (-0.32, 1.95, 1.86); moved by (0.00, -0.05, 0.10); force (1.58, -0.20, -1.82); work (0.09)
H17: at (1.29, 1.55, 0.98); moved by (0.07, -0.03, -0.07); force (1.00, -0.60, 0.48); work (-0.03)
H18: at (-0.90, -1.35, -1.02); moved by (-0.03, 0.08, 0.01); force (0.58, 0.15, 0.42); work (0.00)
H19: at (-2.84, -0.88, 0.41); moved by (-0.07, 0.03, -0.05); force (1.39, -0.82, -0.34); work (0.05)
H20: at (-2.66, -2.68, 0.22); moved by (-0.04, -0.02, -0.05); force (1.20, 1.53, 0.57); work (0.05)
H21: at (-2.12, -1.77, 1.68); moved by (-0.08, 0.12, -0.07); force (0.37, -0.39, 0.38); work (0.05)
H22: at (-0.26, -3.64, -0.03); moved by (0.07, 0.03, 0.00); force (-1.80, -3.26, -1.37); work (0.11)
H23: at (0.28, -2.89, 1.44); moved by (-0.02, -0.03, 0.05); force (0.27, 0.11, -2.55); work (0.07)
H24: at (2.31, -3.39, -0.21); moved by (0.15, 0.07, -0.03); force (-0.42, 0.18, 0.14); work (0.03)
H25: at (1.43, -2.64, -1.46); moved by (0.04, -0.13, -0.01); force (-0.18, 0.38, -2.88); work (0.01)
H26: at (2.01, -1.63, -0.07); moved by (-0.02, 0.08, -0.05); force (-0.49, -1.17, -0.88); work (0.02)

Sum of the work: 3.03 eV. Energy above the relaxed shape: 2.94 eV

Cc1ccc(C(=O)/C=C/[C@H](O)CO)cc1

C1: at (-2.25, 4.56, -1.68); moved by (0.01, -0.04, 0.03); force (0.60, 3.25, -0.74); work (0.07)
C2: at (-1.37, 3.48, -1.25); moved by (0.00, 0.01, 0.02); force (-0.15, -2.09, -0.01); work (0.01)
C3: at (0.01, 3.61, -1.26); moved by (0.00, -0.01, -0.04); force (-1.53, 0.55, 0.43); work (0.01)
C4: at (0.79, 2.58, -0.83); moved by (-0.05, 0.00, 0.01); force (4.02, 0.00, -0.44); work (0.10)
C5: at (0.37, 1.33, -0.50); moved by (0.07, -0.01, -0.01); force (-4.35, 0.60, 0.34); work (0.16)
C6: at (1.26, 0.29, -0.04); moved by (0.03, 0.03, 0.02); force (0.81, -1.31, -0.35); work (0.01)
O7: at (2.44, 0.57, 0.19); moved by (0.04, 0.05, 0.02); force (-0.87, -0.69, 0.12); work (0.03)
C8: at (0.70, -1.13, 0.02); moved by (-0.01, 0.00, -0.05); force (3.97, -0.92, 2.30); work (0.08)
C9: at (1.53, -2.12, 0.59); moved by (0.04, -0.03, 0.03); force (-5.04, 3.14, -2.93); work (0.19)
C10: at (1.09, -3.48, 0.72); moved by (0.02, 0.03, -0.01); force (0.57, -2.34, -0.02); work (0.03)
O11: at (-0.22, -3.68, 0.22); moved by (0.02, 0.00, -0.01); force (1.61, 3.66, -1.22); work (-0.02)
C12: at (1.16, -3.93, 2.16); moved by (0.03, -0.01, -0.03); force (-0.68, 1.03, 3.03); work (0.06)
O13: at (0.71, -5.27, 2.22); moved by (0.00, 0.01, -0.01); force (0.10, -0.15, -0.84); work (0.00)
C14: at (-1.11, 1.18, -0.50); moved by (-0.02, 0.00, 0.03); force (2.26, -0.91, -0.54); work (0.03)
C15: at (-1.93, 2.19, -0.95); moved by (-0.02, -0.04, -0.04); force (3.10, 1.65, 0.45); work (0.07)
H16: at (-2.24, 4.70, -2.79); moved by (-0.01, -0.01, 0.00); force (0.22, -0.03, 0.76); work (0.00)
H17: at (-3.27, 4.43, -1.44); moved by (0.02, 0.00, -0.02); force (-1.17, -0.44, 0.49); work (0.02)
H18: at (-1.96, 5.59, -1.21); moved by (-0.03, 0.05, 0.06); force (-0.31, -1.84, -0.89); work (0.07)
H19: at (0.43, 4.56, -1.48); moved by (-0.02, -0.02, 0.02); force (0.32, 0.39, -0.22); work (0.01)
H20: at (1.91, 2.76, -0.86); moved by (0.00, 0.05, -0.07); force (-1.52, -0.36, 0.24); work (0.02)
H21: at (-0.28, -1.38, -0.26); moved by (0.01, -0.01, 0.00); force (-1.02, -0.16, -0.47); work (0.00)
H22: at (2.45, -1.81, 0.87); moved by (-0.05, 0.02, 0.00); force (3.01, 0.64, 1.00); work (0.07)
H23: at (1.84, -4.15, 0.20); moved by (0.07, 0.00, 0.02); force (-0.75, 0.46, 0.07); work (0.03)
H24: at (-0.52, -4.48, 0.51); moved by (-0.01, 0.08, 0.00); force (-1.04, -3.37, 1.24); work (0.13)
H25: at (0.48, -3.26, 2.81); moved by (0.03, 0.02, 0.05); force (0.60, -0.79, -1.18); work (0.03)
H26: at (2.14, -3.81, 2.67); moved by (-0.01, -0.01, 0.10); force (-0.37, -0.18, -1.03); work (0.05)
H27: at (0.55, -5.54, 3.12); moved by (0.04, -0.03, -0.02); force (0.00, 0.10, 0.40); work (0.01)
H28: at (-1.54, 0.20, -0.27); moved by (0.00, -0.04, -0.03); force (0.04, 0.37, 0.08); work (0.01)
H29: at (-2.94, 2.06, -0.96); moved by (0.04, -0.03, -0.04); force (-2.44, -0.30, -0.09); work (0.04)

Sum of the work: 1.31 eV. Energy above the relaxed shape: 1.33 eV